Bonds broken and formed, calculated (gas phase, 298.15 K, bond dissociation enthalpies in kJ/mol, machine-learned potential, ±2 kJ/mol):

O=C1CC(=O)N(C2CCC2)C(=O)N1 + CCl -> C + O=C1CC(=O)N(C2(Cl)CCC2)C(=O)N1: ΔH -23.2 kJ/mol
  broken: H-C in O=C1CC(=O)N(C2CCC2)C(=O)N1 408.8, C-Cl in CCl 349.7
  formed: H-C in C 438.0, C-Cl in O=C1CC(=O)N(C2(Cl)CCC2)C(=O)N1 343.7

COCC=Cc1cccc(CN)c1 + N -> COCC=Cc1cccc(N)c1 + CN: ΔH 23.4 kJ/mol
  broken: C-C in COCC=Cc1cccc(CN)c1 398.3, N-H in N 448.6
  formed: C-N in COCC=Cc1cccc(N)c1 435.7, C-H in CN 387.8

CCC1CCN(O)C(=O)C1 + [H][H] -> C + CC1CCN(O)C(=O)C1: ΔH -54.5 kJ/mol
  broken: C-C in CCC1CCN(O)C(=O)C1 375.4, H-H in [H][H] 435.4
  formed: C-H in C 438.0, C-H in CC1CCN(O)C(=O)C1 427.3

CCC(=O)N=[N+]=[N-] + Cl -> CC(Cl)C(=O)N=[N+]=[N-] + [H][H]: ΔH 76.5 kJ/mol
  broken: C-H in CCC(=O)N=[N+]=[N-] 386.1, Cl-H in Cl 431.1
  formed: C-Cl in CC(Cl)C(=O)N=[N+]=[N-] 305.3, H-H in [H][H] 435.4

CC(C)(C)CC(=O)OCCc1ccccc1 + F -> CC(C)(C)F + CC(=O)OCCc1ccccc1: ΔH 19.9 kJ/mol
  broken: C-C in CC(C)(C)CC(=O)OCCc1ccccc1 350.3, F-H in F 570.3
  formed: C-F in CC(C)(C)F 488.6, C-H in CC(=O)OCCc1ccccc1 412.1